Bond lengths and angles of CO[C@H]1N[C@H]([N+](=O)[O-])OC[C@@H]1OCc1nnncc1S (computed, gas phase, atoms numbered as in the SMILES, hydrogens last):

bond	length (Å)
C1-O2	1.417
O2-C3	1.413
C3-N4	1.434
N4-C5	1.437
C5-N6	1.544
N6=O7	1.213
N6-O8	1.222
C5-O9	1.361
O9-C10	1.426
C10-C11	1.518
C11-O12	1.422
O12-C13	1.418
C13-C14	1.503
C14:N15	1.337
N15:N16	1.321
N16:N17	1.320
N17:C18	1.332
C18:C19	1.388
C19-S20	1.749
C11-C3	1.544
C19:C14	1.394

angle	value (degrees)
C1-O2-C3	113.1
O2-C3-N4	109.9
O2-C3-C11	112.2
N4-C3-C11	108.5
C3-N4-C5	113.1
N4-C5-N6	104.1
N4-C5-O9	112.5
N6-C5-O9	111.1
C5-N6-O7	119.1
C5-N6-O8	114.3
O7-N6-O8	126.6
C5-O9-C10	113.6
O9-C10-C11	108.5
C10-C11-O12	106.1